Enthalpies of isomers, computed (isolated molecules, 298.15 K)

**C14H15N (±3 kJ/mol)**

isomer: ΔH relative to the lowest isomer listed (kJ/mol)
N#C[C@@H]1C=CCC[C@@H]1Cc1ccccc1: 7
Cc1ccc([C@@H]2C=CCC[C@H]2C#N)cc1: 0

**C8H14F3N (±0.9 kJ/mol)**

CC(C)/C=C\N(C)CC(F)(F)F: 19
CC(C)/C=C/N(C)CC(F)(F)F: 0

**C15H14O2S (±1.2 kJ/mol)**

Cc1ccc([C@@H]2C(=O)OC[C@@H]2c2cccs2)cc1: 6
Cc1ccc([C@@H]2C(=O)OC[C@H]2c2cccs2)cc1: 0

**C11H18N4O3S2 (±1.3 kJ/mol)**

CO/C(=C/Nc1cnsn1)O[C@@H]1SCCCN1CCO: 0
CO/C(=C\Nc1cnsn1)O[C@@H]1SCCCN1CCO: 0

**C11H13BN4O5 (±1.3 kJ/mol)**

CC(=O)[C@@H]1C[C@@H](/C=C\[N+](=O)[O-])[C@@H](B(O)O)c2ncnnc21: 41
CC(=O)[C@@H]1C[C@@H](/C=C\[N+](=O)[O-])[C@H](B(O)O)c2ncnnc21: 20
CC(=O)[C@@H]1C[C@@H](/C=C/[N+](=O)[O-])[C@@H](B(O)O)c2ncnnc21: 7
CC(=O)[C@@H]1C[C@@H](/C=C/[N+](=O)[O-])[C@H](B(O)O)c2ncnnc21: 0

**C7H13NO (±0.8 kJ/mol)**

CC(=O)[C@@H]1C[C@@H]1N(C)C: 11
CC(=O)[C@@H]1C[C@H]1N(C)C: 0